Enthalpies of isomers, computed (isolated molecules, 298.15 K)

C8H16 (±0.8 kJ/mol):

isomer,enthalpy above the lowest of these (kJ/mol)
CC/C=C/CC(C)C,0.0
CC/C=C\CC(C)C,4.3

C11H15NO3S (±3 kJ/mol):

isomer,enthalpy above the lowest of these (kJ/mol)
CC(=O)Nc1c(C)cc(S(C)(=O)=O)cc1C,0.0
c1cc(C[C@@H]2CCO[C@H]3CSC[C@@H]3O2)no1,247.7
COC(=O)C#COC[C@@]12CCN[C@@H]1CCS2,289.5

C10H13NO3 (±3 kJ/mol):

isomer,enthalpy above the lowest of these (kJ/mol)
O=C(O)C[C@@H](CO)Cc1ccncc1,0.0
COC(=O)[C@@](N)(O)Cc1ccccc1,6.3
CC(=O)OCNc1cccc(CO)c1,20.3
NCCOC(=O)OCc1ccccc1,26.7
CC(=O)Oc1c(O)cccc1N(C)C,60.6
COCOC(=O)c1cccc(CN)c1,64.0
COCNC(=O)c1cccc(OC)c1,83.6
C=C/C=C(\NC(C)=O)C(=O)CC(C)=O,91.1

C12H17NS (±3 kJ/mol):

isomer,enthalpy above the lowest of these (kJ/mol)
SC1CCN(Cc2ccccc2)CC1,0.0
CSC1CCN(c2ccccc2)CC1,6.4
SN1CCC(Cc2ccccc2)CC1,14.7
CS[C@@H]1CCN(Cc2ccccc2)C1,28.8
CSN1CC[C@@H](Cc2ccccc2)C1,43.4
CSc1cccc(/C=C/CN(C)C)c1,84.7

C3H8N2 (±0.6 kJ/mol):

isomer,enthalpy above the lowest of these (kJ/mol)
C/C=N/CN,0.0
C/C=N\CN,14.1

C6H6F3NO (±0.9 kJ/mol):

isomer,enthalpy above the lowest of these (kJ/mol)
N#CC[C@@H](O)/C=C/C(F)(F)F,0.0
N#CC[C@@H](O)/C=C\C(F)(F)F,12.1

C16H19N3O2S (±4 kJ/mol):

isomer,enthalpy above the lowest of these (kJ/mol)
NC(=O)CS[C@@H]1CC[C@@H](COc2cc3ccccc3nn2)C1,0.0
CCOc1ccc(NC)cc1SCc1cc(C(C)=O)ncn1,20.9
CC(=O)NCC(C)(C)c1c(/C=N/O)cc(S)c2cccnc12,81.9
c1ccc(OC[C@@H]2CCCSC2)c(OCc2ccnnn2)c1,221.5

C14H22N2O2Si (±1.2 kJ/mol):

isomer,enthalpy above the lowest of these (kJ/mol)
C[Si](C)(C)[C@@H]1OCC[C@@H]1NC(=O)Nc1ccccc1,0.0
C[Si](C)(C)[C@@H]1OCC[C@H]1NC(=O)Nc1ccccc1,5.0